Tautomeric equilibria (calculated, isolated molecules, 298.15 K, from a machine-learned potential, ±1.2 kJ/mol)

tautomer A: tautomer B; ΔH (A to B) (kJ/mol); ΔG (A to B) (kJ/mol); B at equilibrium (%)
O=CCNCO: OC=CNCO; 25.6; 24.3; <1